**Conformers, calculated (gas phase, atoms numbered as in the SMILES, hydrogens last, from a machine-learned potential, ±0.1 kcal/mol)**

O=C(O)CC#CC[SiH3]:

conformer: shape | energy above the lowest (kcal/mol)
- 1: O1-C2-O3-H9 0°; O1-C2-C4-C5 0° | 0.00
- 2: O1-C2-O3-H9 0°; O1-C2-C4-C5 3° | 0.25
- 3: O1-C2-O3-H9 -1°; O1-C2-C4-C5 129° | 0.47
- 4: O1-C2-O3-H9 -1°; O1-C2-C4-C5 116° | 0.55
- 5: O1-C2-O3-H9 1°; O1-C2-C4-C5 -125° | 0.62

O=C(O)CC#CCl:

- 1: O1-C2-O3-H8 0°; O1-C2-C4-C5 0° | 0.00
- 2: O1-C2-O3-H8 -1°; O1-C2-C4-C5 136° | 0.40
- 3: O1-C2-O3-H8 180°; O1-C2-C4-C5 -179° | 2.12
- 4: O1-C2-O3-H8 -180°; O1-C2-C4-C5 -1° | 5.68

O=C(O)CC#Cc1ccco1:

- 1: O1-C2-O3-H12 0°; O1-C2-C4-C5 1° | 0.00
- 2: O1-C2-O3-H12 0°; O1-C2-C4-C5 -2° | 0.02
- 3: O1-C2-O3-H12 -1°; O1-C2-C4-C5 133° | 0.34
- 4: O1-C2-O3-H12 1°; O1-C2-C4-C5 -137° | 0.44
- 5: O1-C2-O3-H12 180°; O1-C2-C4-C5 -178° | 1.51

O=C(O)CCC#CF:

- 1: O1-C2-O3-H9 0°; O1-C2-C4-C5 0°; C2-C4-C5-C6 -180° | 0.00
- 2: O1-C2-O3-H9 1°; O1-C2-C4-C5 22°; C2-C4-C5-C6 70° | 0.49
- 3: O1-C2-O3-H9 1°; O1-C2-C4-C5 -131°; C2-C4-C5-C6 60° | 1.13
- 4: O1-C2-O3-H9 180°; O1-C2-C4-C5 0°; C2-C4-C5-C6 180° | 4.86
- 5: O1-C2-O3-H9 -178°; O1-C2-C4-C5 21°; C2-C4-C5-C6 71° | 5.62

O=CC#CCC(F)F:

conformer: shape; energy above the lowest (kcal/mol)
- 1: C4-C5-C6-F7 66°; 0.00
- 2: C4-C5-C6-F7 -59°; 0.57

O=CCC#CCCl:

- 1: O1-C2-C3-C4 136°; 0.00
- 2: O1-C2-C3-C4 0°; 0.56